# Reaction thermochemistry (computed, isolated molecules, 298.15 K, machine-learned potential, ±0.04 eV)

| reaction | heat of reaction (eV) | ΔG (eV) |
| --- | --- | --- |
| O=[N+]([O-])CSCc1ccccc1 + chlorine (ClCl) ⇌ O=[N+]([O-])CSCc1ccc(Cl)cc1 + hydrogen chloride (Cl) | -1.263 | -1.239 |
| O=[N+]([O-])c1ccc(CSCB(O)O)cc1 + chlorine (ClCl) ⇌ O=[N+]([O-])c1ccc(CSC(Cl)B(O)O)cc1 + hydrogen chloride (Cl) | -1.184 | -1.164 |
| O=[N+]([O-])c1ccc(CSCc2cccs2)cc1 + chlorine (ClCl) ⇌ O=[N+]([O-])c1ccc(CSCc2cccs2)c(Cl)c1 + hydrogen chloride (Cl) | -1.203 | -1.157 |